Computed geometry and vibrations (gas phase, Å, at the energy minimum)

C=CCOC(=O)c1cccc(N(C)C)c1, C12H15NO2

30
C12H15NO2
C 2.786 -2.407 -4.320
C 2.700 -1.840 -3.119
C 2.354 -2.610 -1.888
O 1.120 -2.147 -1.303
C 1.223 -1.031 -0.563
O 2.263 -0.440 -0.396
C -0.080 -0.619 0.024
C -1.259 -1.314 -0.235
C -2.432 -0.854 0.346
C -2.438 0.263 1.171
C -1.249 0.960 1.453
N -1.237 2.047 2.317
C -0.084 2.924 2.267
C -2.502 2.696 2.592
C -0.071 0.503 0.845
H 3.060 -1.836 -5.195
H 2.589 -3.462 -4.457
H 2.897 -0.784 -2.987
H 2.173 -3.655 -2.124
H 3.141 -2.527 -1.141
H -1.252 -2.180 -0.878
H -3.365 -1.365 0.153
H -3.374 0.588 1.596
H 0.065 3.369 1.276
H -0.223 3.722 2.991
H 0.820 2.385 2.540
H -2.993 3.068 1.685
H -3.183 2.014 3.097
H -2.324 3.534 3.259
H 0.875 0.999 0.996

Frequencies (harmonic, cm-1): 27, 42, 59, 80, 97, 130, 134, 175, 176, 198, 258, 283, 293, 333, 358, 416, 436, 454, 476, 533, 547, 573, 652, 692, 695, 767, 784, 814, 854, 894, 913, 936, 952, 978, 989, 990, 1009, 1027, 1035, 1085, 1117, 1134, 1140, 1160, 1192, 1195, 1205, 1266, 1299, 1308, 1321, 1338, 1354, 1382, 1398, 1450, 1463, 1477, 1490, 1493, 1498, 1505, 1519, 1533, 1540, 1627, 1657, 1695, 1768, 2983, 2990, 3077, 3089, 3094, 3135, 3139, 3144, 3145, 3185, 3189, 3222, 3231, 3234, 3239
Zero-point energy: 657 kJ/mol
Entropy at 298.15 K (vibrations below 60 cm^-1 counted as 60): 516.5 J/(mol K)
Rotational constants (GHz): 1.486, 0.265, 0.236

Nc1ccc(CC(=O)OC(=O)CCC(=O)O)cc1, C12H13NO5

31
C12H13NO5
N 0.853 2.657 1.794
C 1.047 1.956 0.583
C 0.337 2.329 -0.556
C 0.355 1.517 -1.680
C 1.082 0.329 -1.696
C 0.959 -0.637 -2.840
C 0.057 -1.816 -2.545
O 0.134 -2.897 -3.027
O -1.013 -1.488 -1.684
C -0.853 -1.870 -0.386
O 0.124 -2.440 0.009
C -2.050 -1.488 0.443
C -1.742 -1.496 1.937
C -0.868 -0.345 2.369
O 0.160 -0.450 2.991
O -1.379 0.836 1.990
C 1.842 0.001 -0.576
C 1.827 0.803 0.557
H 0.730 3.650 1.669
H 1.574 2.475 2.475
H -0.271 3.225 -0.543
H -0.237 1.794 -2.544
H 1.917 -1.051 -3.148
H 0.525 -0.139 -3.710
H -2.830 -2.217 0.216
H -2.414 -0.517 0.115
H -1.245 -2.417 2.225
H -2.680 -1.414 2.486
H -0.718 1.528 2.198
H 2.411 -0.918 -0.563
H 2.369 0.500 1.442

Frequencies (harmonic, cm-1): 23, 46, 65, 68, 85, 87, 105, 136, 158, 196, 242, 259, 282, 332, 352, 367, 402, 416, 423, 455, 487, 523, 549, 569, 597, 650, 653, 675, 702, 734, 755, 814, 818, 827, 835, 843, 861, 876, 879, 951, 957, 974, 982, 995, 1038, 1073, 1103, 1114, 1148, 1173, 1194, 1205, 1223, 1233, 1245, 1286, 1293, 1330, 1343, 1363, 1364, 1403, 1430, 1458, 1467, 1471, 1475, 1561, 1638, 1653, 1672, 1796, 1808, 1866, 3051, 3062, 3072, 3118, 3127, 3153, 3170, 3185, 3186, 3199, 3475, 3539, 3637
Zero-point energy: 636 kJ/mol
Entropy at 298.15 K (vibrations below 60 cm^-1 counted as 60): 546.3 J/(mol K)
Rotational constants (GHz): 0.596, 0.412, 0.293

N#CCCC(=O)/C=C/C(=O)O, C7H7NO3

18
C7H7NO3
N -3.469 1.124 3.528
C -2.429 0.806 3.137
C -1.124 0.408 2.612
C -1.128 0.374 1.089
C 0.213 -0.048 0.540
O 1.147 -0.317 1.265
C 0.320 -0.115 -0.944
C 1.459 -0.485 -1.533
C 1.547 -0.545 -3.010
O 0.654 -0.281 -3.773
O 2.770 -0.936 -3.409
H -0.864 -0.571 3.011
H -0.369 1.104 2.972
H -1.380 1.352 0.674
H -1.889 -0.315 0.713
H -0.541 0.142 -1.548
H 2.330 -0.745 -0.948
H 2.753 -0.953 -4.375

Frequencies (harmonic, cm-1): 28, 65, 66, 72, 131, 147, 158, 224, 288, 312, 365, 495, 520, 538, 612, 620, 718, 721, 789, 897, 898, 947, 981, 1013, 1033, 1056, 1117, 1167, 1189, 1262, 1300, 1317, 1330, 1393, 1415, 1463, 1478, 1694, 1758, 1805, 2301, 3044, 3083, 3083, 3130, 3184, 3212, 3770
Zero-point energy: 348 kJ/mol
Entropy at 298.15 K (vibrations below 60 cm^-1 counted as 60): 450.7 J/(mol K)
Rotational constants (GHz): 3.974, 0.349, 0.322

N#CCCC(=O)/C=C\C(=O)O, C7H7NO3

18
C7H7NO3
N -3.670 1.598 1.668
C -3.014 0.815 1.126
C -2.152 -0.161 0.464
C -0.730 -0.094 1.008
C 0.130 -1.173 0.394
O -0.326 -2.222 0.001
C 1.617 -0.967 0.382
C 2.268 -0.164 -0.462
C 1.540 0.634 -1.468
O 0.343 0.620 -1.631
O 2.370 1.396 -2.197
H -2.563 -1.159 0.606
H -2.140 0.041 -0.606
H -0.289 0.884 0.830
H -0.726 -0.259 2.089
H 2.175 -1.575 1.083
H 3.345 -0.092 -0.455
H 1.822 1.876 -2.830

Frequencies (harmonic, cm-1): 30, 58, 65, 88, 123, 183, 223, 244, 286, 369, 417, 473, 521, 543, 586, 630, 708, 735, 792, 828, 850, 933, 965, 994, 1041, 1060, 1130, 1178, 1191, 1214, 1299, 1322, 1343, 1405, 1446, 1466, 1484, 1680, 1764, 1789, 2299, 3043, 3083, 3123, 3139, 3179, 3216, 3770
Zero-point energy: 349 kJ/mol
Entropy at 298.15 K (vibrations below 60 cm^-1 counted as 60): 443.2 J/(mol K)
Rotational constants (GHz): 1.780, 0.623, 0.514

CN(C/C=N/O)c1nc[nH]n1, C5H9N5O

20
C5H9N5O
C -0.562 -0.807 1.716
N -0.534 -0.859 0.265
C -1.463 0.026 -0.424
C -1.091 1.470 -0.281
N -1.863 2.243 0.372
O -1.338 3.543 0.424
C 0.702 -1.014 -0.312
N 0.920 -0.776 -1.640
C 2.190 -1.099 -1.783
N 2.703 -1.499 -0.617
N 1.761 -1.442 0.365
H -0.104 0.106 2.111
H -1.598 -0.849 2.042
H -0.024 -1.661 2.114
H -1.473 -0.250 -1.475
H -2.455 -0.129 -0.004
H -0.158 1.833 -0.704
H -2.003 4.015 0.928
H 2.756 -1.053 -2.696
H 3.636 -1.797 -0.400

Frequencies (harmonic, cm-1): 42, 54, 86, 141, 159, 214, 227, 299, 322, 394, 407, 442, 488, 542, 590, 655, 661, 774, 869, 885, 947, 967, 992, 1008, 1044, 1094, 1098, 1159, 1180, 1188, 1267, 1281, 1289, 1325, 1375, 1384, 1440, 1458, 1475, 1492, 1498, 1512, 1540, 1612, 1701, 3013, 3082, 3107, 3127, 3142, 3155, 3269, 3690, 3844
Zero-point energy: 419 kJ/mol
Entropy at 298.15 K (vibrations below 60 cm^-1 counted as 60): 430.3 J/(mol K)
Rotational constants (GHz): 2.177, 0.624, 0.565

CN(C/C=N\O)c1nc[nH]n1, C5H9N5O

20
C5H9N5O
C -0.398 0.870 -1.805
N 0.420 0.226 -0.796
C 0.757 1.032 0.362
C -0.419 1.264 1.269
N -0.533 2.192 2.135
O 0.622 2.997 2.150
C 0.162 -1.102 -0.561
N 0.668 -1.757 0.527
C 0.242 -2.989 0.339
N -0.477 -3.070 -0.784
N -0.560 -1.852 -1.386
H -1.436 1.005 -1.483
H 0.033 1.843 -2.028
H -0.399 0.264 -2.707
H 1.549 0.537 0.921
H 1.146 1.987 0.016
H -1.269 0.594 1.217
H 0.403 3.650 2.818
H 0.428 -3.829 0.985
H -0.939 -3.862 -1.190

Frequencies (harmonic, cm-1): 23, 58, 66, 141, 164, 209, 246, 288, 355, 396, 444, 487, 492, 547, 620, 661, 721, 774, 831, 870, 917, 950, 990, 992, 1044, 1082, 1095, 1159, 1172, 1180, 1283, 1286, 1312, 1328, 1354, 1381, 1402, 1457, 1466, 1491, 1498, 1513, 1540, 1614, 1711, 3001, 3078, 3102, 3127, 3155, 3174, 3269, 3690, 3850
Zero-point energy: 419 kJ/mol
Entropy at 298.15 K (vibrations below 60 cm^-1 counted as 60): 429.7 J/(mol K)
Rotational constants (GHz): 2.437, 0.629, 0.546